Enthalpies of homolysis, calculated (isolated molecules, 298.15 K, machine-learned potential, ±0.02 eV)

COc1nc(C)co1:

{"bond": "C-O", "radicals_formed": "methyl radical ([CH3]) + Cc1coc([O])n1", "enthalpy_of_homolysis_ev": 2.381}
{"bond": "C-H", "radicals_formed": "[CH2]c1coc(OC)n1 + hydrogen atom ([H])", "enthalpy_of_homolysis_ev": 3.903}
{"bond": "C-H", "radicals_formed": "[CH2]Oc1nc(C)co1 + hydrogen atom ([H])", "enthalpy_of_homolysis_ev": 4.328}
{"bond": "C-C", "radicals_formed": "COc1n[c]co1 + methyl radical ([CH3])", "enthalpy_of_homolysis_ev": 4.848}
{"bond": "C-O", "radicals_formed": "methoxy radical (C[O]) + Cc1co[c]n1", "enthalpy_of_homolysis_ev": 4.884}
{"bond": "C-H", "radicals_formed": "COc1nc(C)[c]o1 + hydrogen atom ([H])", "enthalpy_of_homolysis_ev": 5.285}

COc1nc(C=O)co1:

{"bond": "C-O", "radicals_formed": "methyl radical ([CH3]) + [O]c1nc(C=O)co1", "enthalpy_of_homolysis_ev": 2.550}
{"bond": "C-H", "radicals_formed": "COc1nc([C]=O)co1 + hydrogen atom ([H])", "enthalpy_of_homolysis_ev": 3.964}
{"bond": "C-H", "radicals_formed": "[CH2]Oc1nc(C=O)co1 + hydrogen atom ([H])", "enthalpy_of_homolysis_ev": 4.354}
{"bond": "C-C", "radicals_formed": "COc1n[c]co1 + formyl radical ([CH]=O)", "enthalpy_of_homolysis_ev": 4.536}
{"bond": "C-O", "radicals_formed": "methoxy radical (C[O]) + O=Cc1co[c]n1", "enthalpy_of_homolysis_ev": 4.936}
{"bond": "C-H", "radicals_formed": "COc1nc(C=O)[c]o1 + hydrogen atom ([H])", "enthalpy_of_homolysis_ev": 5.326}

COc1nc(CN)co1:

{"bond": "C-O", "radicals_formed": "methyl radical ([CH3]) + NCc1coc([O])n1", "enthalpy_of_homolysis_ev": 2.418}
{"bond": "C-N", "radicals_formed": "[CH2]c1coc(OC)n1 + amino radical ([NH2])", "enthalpy_of_homolysis_ev": 3.194}
{"bond": "C-H", "radicals_formed": "COc1nc([CH]N)co1 + hydrogen atom ([H])", "enthalpy_of_homolysis_ev": 3.509}
{"bond": "N-H", "radicals_formed": "COc1nc(C[NH])co1 + hydrogen atom ([H])", "enthalpy_of_homolysis_ev": 4.367}
{"bond": "C-H", "radicals_formed": "[CH2]Oc1nc(CN)co1 + hydrogen atom ([H])", "enthalpy_of_homolysis_ev": 4.370}
{"bond": "C-C", "radicals_formed": "COc1n[c]co1 + [CH2]N", "enthalpy_of_homolysis_ev": 4.506}
{"bond": "C-O", "radicals_formed": "methoxy radical (C[O]) + NCc1co[c]n1", "enthalpy_of_homolysis_ev": 4.889}
{"bond": "C-H", "radicals_formed": "COc1nc(CN)[c]o1 + hydrogen atom ([H])", "enthalpy_of_homolysis_ev": 5.289}

COc1nc(CO)co1:

{"bond": "C-O", "radicals_formed": "methyl radical ([CH3]) + [O]c1nc(CO)co1", "enthalpy_of_homolysis_ev": 2.413}
{"bond": "C-O", "radicals_formed": "[CH2]c1coc(OC)n1 + hydroxyl radical ([OH])", "enthalpy_of_homolysis_ev": 3.537}
{"bond": "C-H", "radicals_formed": "COc1nc([CH]O)co1 + hydrogen atom ([H])", "enthalpy_of_homolysis_ev": 3.574}
{"bond": "C-H", "radicals_formed": "[CH2]Oc1nc(CO)co1 + hydrogen atom ([H])", "enthalpy_of_homolysis_ev": 4.340}
{"bond": "O-H", "radicals_formed": "COc1nc(C[O])co1 + hydrogen atom ([H])", "enthalpy_of_homolysis_ev": 4.594}
{"bond": "C-C", "radicals_formed": "COc1n[c]co1 + [CH2]O", "enthalpy_of_homolysis_ev": 4.663}
{"bond": "C-O", "radicals_formed": "methoxy radical (C[O]) + OCc1co[c]n1", "enthalpy_of_homolysis_ev": 4.904}
{"bond": "C-H", "radicals_formed": "COc1nc(CO)[c]o1 + hydrogen atom ([H])", "enthalpy_of_homolysis_ev": 5.303}

COc1nc(N)co1:

{"bond": "C-O", "radicals_formed": "methyl radical ([CH3]) + Nc1coc([O])n1", "enthalpy_of_homolysis_ev": 2.066}
{"bond": "N-H", "radicals_formed": "COc1nc([NH])co1 + hydrogen atom ([H])", "enthalpy_of_homolysis_ev": 3.678}
{"bond": "C-H", "radicals_formed": "[CH2]Oc1nc(N)co1 + hydrogen atom ([H])", "enthalpy_of_homolysis_ev": 4.326}
{"bond": "C-N", "radicals_formed": "COc1n[c]co1 + amino radical ([NH2])", "enthalpy_of_homolysis_ev": 4.773}
{"bond": "C-O", "radicals_formed": "methoxy radical (C[O]) + Nc1co[c]n1", "enthalpy_of_homolysis_ev": 4.893}
{"bond": "C-H", "radicals_formed": "COc1nc(N)[c]o1 + hydrogen atom ([H])", "enthalpy_of_homolysis_ev": 4.911}

COc1nc(O)co1:

{"bond": "C-O", "radicals_formed": "methyl radical ([CH3]) + [O]c1nc(O)co1", "enthalpy_of_homolysis_ev": 2.139}
{"bond": "O-H", "radicals_formed": "COc1nc([O])co1 + hydrogen atom ([H])", "enthalpy_of_homolysis_ev": 3.394}
{"bond": "C-H", "radicals_formed": "[CH2]Oc1nc(O)co1 + hydrogen atom ([H])", "enthalpy_of_homolysis_ev": 4.334}
{"bond": "C-O", "radicals_formed": "methoxy radical (C[O]) + Oc1co[c]n1", "enthalpy_of_homolysis_ev": 4.903}
{"bond": "C-O", "radicals_formed": "COc1n[c]co1 + hydroxyl radical ([OH])", "enthalpy_of_homolysis_ev": 5.105}
{"bond": "C-H", "radicals_formed": "COc1nc(O)[c]o1 + hydrogen atom ([H])", "enthalpy_of_homolysis_ev": 5.135}

COc1nc(S(C)(=O)=O)co1:

{"bond": "C-O", "radicals_formed": "methyl radical ([CH3]) + CS(=O)(=O)c1coc([O])n1", "enthalpy_of_homolysis_ev": 2.605}
{"bond": "C-S", "radicals_formed": "COc1nc([S](=O)=O)co1 + methyl radical ([CH3])", "enthalpy_of_homolysis_ev": 3.202}
{"bond": "C-S", "radicals_formed": "COc1n[c]co1 + C[S](=O)=O", "enthalpy_of_homolysis_ev": 3.758}
{"bond": "C-H", "radicals_formed": "[CH2]Oc1nc(S(C)(=O)=O)co1 + hydrogen atom ([H])", "enthalpy_of_homolysis_ev": 4.363}
{"bond": "C-H", "radicals_formed": "[CH2]S(=O)(=O)c1coc(OC)n1 + hydrogen atom ([H])", "enthalpy_of_homolysis_ev": 4.543}
{"bond": "C-O", "radicals_formed": "methoxy radical (C[O]) + CS(=O)(=O)c1co[c]n1", "enthalpy_of_homolysis_ev": 4.968}
{"bond": "C-H", "radicals_formed": "COc1nc(S(C)(=O)=O)[c]o1 + hydrogen atom ([H])", "enthalpy_of_homolysis_ev": 5.382}